Geometry and vibrations of OC/C=C\[C@@H](O)C(F)(F)F, C5H7F3O2 (calculated, gas phase, Å, at the energy minimum)

Frequencies (harmonic, cm-1): 48, 64, 112, 177, 220, 267, 276, 319, 397, 418, 448, 518, 566, 586, 657, 747, 767, 813, 855, 887, 973, 1004, 1014, 1083, 1168, 1180, 1217, 1222, 1268, 1296, 1354, 1376, 1380, 1421, 1440, 1492, 1516, 1708, 3054, 3068, 3105, 3157, 3178, 3592, 3821
Zero-point energy: 330 kJ/mol
Entropy at 298.15 K (vibrations below 60 cm^-1 counted as 60): 409.2 J/(mol K)
Rotational constants (GHz): 2.270, 0.925, 0.861

17
C5H7F3O2
O 0.415 1.849 -0.787
C 1.572 1.357 -0.110
C 1.587 -0.136 0.080
C 0.580 -0.946 0.421
C -0.845 -0.596 0.771
O -1.102 0.729 1.118
C -1.779 -1.041 -0.354
F -1.565 -0.345 -1.481
F -3.056 -0.879 -0.025
F -1.595 -2.335 -0.645
H 0.301 1.342 -1.595
H 1.582 1.869 0.851
H 2.468 1.654 -0.655
H 2.547 -0.607 -0.092
H 0.793 -2.006 0.471
H -1.132 -1.205 1.630
H -0.772 1.297 0.402